# Calculated enthalpies of isomers (gas phase, 298.15 K)

## C9H13NO2 (±2 kJ/mol)

isomer: enthalpy above the lowest of these (kJ/mol)
CC(C)(C)/C(O)=C/C(=O)CC#N: 0
C=CC/C=C/C(=O)CNC(C)=O: 60
NC(=O)CC(=O)/C=C/CC1CC1: 70
C=CCC(=O)/C=C\CNC(C)=O: 71
NC(=O)C/C=C\C(=O)CC1CC1: 71
C=C[C@H](O/C=C/C(N)=O)C(=C)C: 126
C=C[C@H](O/C=C/C(=C)C)C(N)=O: 126
C#CCN(C)C(=O)CCC(C)=O: 147
C=CC(C=C)O/C=C\NC(C)=O: 158
CC#C/C(O)=C/C(=O)CN(C)C: 211
C#CCCC(=O)C(=O)CN(C)C: 253
CC#CCN(C)C(=O)C[C@H]1CO1: 262

## C8H12N4O3S (±1.1 kJ/mol)

O=S(=O)(N[C@]12CCCC[C@H]1C2)c1nnon1: 0
O=S(=O)(N[C@]12CCCC[C@@H]1C2)c1nnon1: 135

## C8H11F3O (±0.9 kJ/mol)

O=C[C@H]1CCC[C@H](C(F)(F)F)C1: 0
O=C[C@H]1CCC[C@@H](C(F)(F)F)C1: 0

## C15H24O4 (±1.2 kJ/mol)

C#C[C@H](COC1CCCCC1)CO[C@H]1CCO[C@@H]1O: 0
C#C[C@H](COC1CCCCC1)CO[C@@H]1CCO[C@H]1O: 9
C#C[C@H](COC1CCCCC1)CO[C@@H]1CCO[C@@H]1O: 13
C#C[C@H](COC1CCCCC1)CO[C@H]1CCO[C@H]1O: 16

## C13H20N2O6S2 (±1.4 kJ/mol)

CCO[C@]1(S(=O)(=O)Nc2nccs2)CCO[C@H]1C(=O)CCCO: 0
CCO[C@]1(S(=O)(=O)Nc2nccs2)CCO[C@@H]1C(=O)CCCO: 8

## C9H12FN (±2 kJ/mol)

CCc1cccc(NCF)c1: 0
NCCCc1cccc(F)c1: 15
CCCNc1cccc(F)c1: 18
NCc1cccc(CCF)c1: 20